Enthalpies of isomers (computed, isolated molecules, 298.15 K)

C4H6N2O2 (±0.8 kJ/mol)

isomer: relative enthalpy (kJ/mol)
COC/C(C#N)=N/O: 0.0
COC/C(C#N)=N\O: 2.6

C5H7BrF2O (±1.7 kJ/mol)

O=CC[C@@H](CBr)C(F)F: 0.0
O=C[C@@H](Br)CCC(F)F: 5.5